# Proton affinities (calculated, isolated molecules, 298.15 K, ±2 kJ/mol)

## CC#CC=CO[Si](C)(C)C

ion formed,atom,proton affinity (kJ/mol)
CC#CC=C[OH+][Si](C)(C)C,O,841

## CC(=O)CC1=CCC1

ion formed,atom,proton affinity (kJ/mol)
CC(=[OH+])CC1=CCC1,O,852

## NCC(F)Cc1ccc(Cl)cc1

ion formed,atom,proton affinity (kJ/mol)
[NH3+]CC(F)Cc1ccc(Cl)cc1,N,925

## O=CCC#Cc1ccco1

ion formed,atom,proton affinity (kJ/mol)
[OH+]=CCC#Cc1ccco1,O,804